## Effects of one substituent (calculated, gas phase, 298.15 K, machine-learned potential, ±0.5 kcal/mol)

### Bond dissociation enthalpy

substituent,molecule,product,bond dissociation enthalpy (kcal/mol)
mercapto,CC(=O)CCCCS,CC(=O)C[CH]CCS + [H],98.2
hydroxymethyl,CC(=O)CCCCCO,CC(=O)C[CH]CCCO + [H],97.4
nitro,CC(=O)CCCC[N+](=O)[O-],CC(=O)C[CH]CC[N+](=O)[O-] + [H],99.3
methoxymethyl,COCCCCCC(C)=O,COCCC[CH]CC(C)=O + [H],98.1
allyl,C=CCCCCCC(C)=O,C=CCCC[CH]CC(C)=O + [H],99.1
tert-butyl,CC(=O)CCCCC(C)(C)C,CC(=O)C[CH]CCC(C)(C)C + [H],99.0
methoxy,COCCCCC(C)=O,COCC[CH]CC(C)=O + [H],99.1
2-oxopropyl,CC(=O)CCCCCC(C)=O,CC(=O)C[CH]CCCC(C)=O + [H],98.0

substituent,molecule,product,bond dissociation enthalpy (kcal/mol)
2-furyl,C=CCN(C=O)Cc1ccco1,C=C[CH]N(C=O)Cc1ccco1 + [H],83.4
difluoromethyl,C=CCN(C=O)CC(F)F,C=C[CH]N(C=O)CC(F)F + [H],83.9
fluoro,C=CCN(C=O)CF,C=C[CH]N(C=O)CF + [H],85.5
hydroxymethyl,C=CCN(C=O)CCO,C=C[CH]N(C=O)CCO + [H],84.5
H,C=CCN(C)C=O,C=C[CH]N(C)C=O + [H],83.2
propargyl,C#CCCN(C=O)CC=C,C#CCCN([CH]C=C)C=O + [H],84.2
tert-butyl,C=CCN(C=O)CC(C)(C)C,C=C[CH]N(C=O)CC(C)(C)C + [H],81.6

### Deprotonation enthalpy

substituent,molecule,product,deprotonation enthalpy (kcal/mol)
formyl,O=CCCCCCC1CC1,O=C[CH-]CCCCC1CC1,361.3
cyano,N#CCCCCCC1CC1,N#C[CH-]CCCCC1CC1,372.8
acetyl,CC(=O)CCCCCC1CC1,CC(=O)[CH-]CCCCC1CC1,363.5
methoxycarbonyl,COC(=O)CCCCCC1CC1,COC(=O)[CH-]CCCCC1CC1,369.5
carbamoyl,NC(=O)CCCCCC1CC1,NC(=O)[CH-]CCCCC1CC1,374.5
nitro,O=[N+]([O-])CCCCCC1CC1,O=[N+]([O-])[CH-]CCCCC1CC1,351.8
methylsulfonyl,CS(=O)(=O)CCCCCC1CC1,CS(=O)(=O)[CH-]CCCCC1CC1,367.9
carboxy,O=C(O)CCCCCC1CC1,O=C(O)[CH-]CCCCC1CC1,366.7